## Calculated acidities of NC(=S)NC=O (isolated molecules, 298.15 K, from a machine-learned potential, ±0.4 kcal/mol)

ion formed	atom	deprotonation enthalpy (kcal/mol)
[NH-]C(=S)NC=O	N	335.7
NC(=S)[N-]C=O	N	337.8